Calculated heats of reaction (gas phase, 298.15 K, machine-learned potential, ±0.03 eV)

reaction	type	ΔH (eV)
C#CCS(=O)(=O)NCOC(C)=O + water, O -> C#CCS(=O)(=O)NCO + acetic acid, CC(=O)O	hydrolysis of the C(=O)-O bond	0.171
C#CCS(=O)(=O)NCOC(C)=O + chlorine, ClCl -> C#CCS(=O)(=O)NC(Cl)OC(C)=O + hydrogen chloride, Cl	chlorination of a saturated carbon	-1.052
C#CCS(=O)(=O)NCOC(C)=O + hydrogen, [H][H] -> C=CCS(=O)(=O)NCOC(C)=O	hydrogenation of the C#C bond to C=C	-1.757
C#CCS(=O)(=O)NCOC(C)=O + methane, C -> acetylene, C#C + CCS(=O)(=O)NCOC(C)=O	exchange of groups with methane	0.245
C#CCS(=O)(=O)NCOC(C)=O + methane, C -> propyne, C#CC + CC(=O)OCNS(C)(=O)=O	exchange of groups with methane	0.082
C#CCS(=O)(=O)NCOC(C)=O + chlorine, ClCl -> C#CC(Cl)S(=O)(=O)NCOC(C)=O + hydrogen chloride, Cl	chlorination of a saturated carbon	-0.902
C#CCCSCF + chlorine, ClCl -> C#CCC(Cl)SCF + hydrogen chloride, Cl	chlorination of a saturated carbon	-1.193
C#CCCSCF + chlorine, ClCl -> C#CC(Cl)CSCF + hydrogen chloride, Cl	chlorination of a saturated carbon	-1.135
C#CCCSCF + hydrogen peroxide, OO -> C#CCCS(=O)CF + water, O	oxidation of the sulfur atom with hydrogen peroxide	-2.020
C#CCCSCF + hydrogen, [H][H] -> C=CCCSCF	hydrogenation of the C#C bond to C=C	-1.736
C#CCCSCF + methane, C -> ethylacetylene, C#CCC + CSCF	exchange of groups with methane	0.135
C#CCCSCF + methane, C -> acetylene, C#C + CCCSCF	exchange of groups with methane	0.296
CC(C)COC(=O)CC(=O)O + chlorine, ClCl -> CC(C)(Cl)COC(=O)CC(=O)O + hydrogen chloride, Cl	chlorination of a saturated carbon	-1.359
CC(C)COC(=O)CC(=O)O -> CC(=O)OCC(C)C + carbon dioxide, O=C=O	loss of carbon dioxide	-0.409
CC(C)COC(=O)CC(=O)O + methane, C -> CC(C)COC=O + propionic acid, CCC(=O)O	exchange of groups with methane	0.287
CC(C)COC(=O)CC(=O)O + methylamine, CN -> CNC(=O)CC(=O)OCC(C)C + water, O	condensation of the acid with methylamine	-0.401
CC(C)COC(=O)CC(=O)O + water, O -> CC(C)CO + malonic acid, O=C(O)CC(=O)O	hydrolysis of the C(=O)-O bond	0.255
CC(C)COC(=O)CC(=O)O + chlorine, ClCl -> CC(C)COC(=O)C(Cl)C(=O)O + hydrogen chloride, Cl	chlorination of a saturated carbon	-0.905
CC(C)COC(=O)CC(=O)O + methanol, CO -> COC(=O)CC(=O)OCC(C)C + water, O	esterification with methanol	-0.217
CC(C)COC(=O)CC(=O)O + methane, C -> acetic acid, CC(=O)O + CC(=O)OCC(C)C	exchange of groups with methane	-0.015
NC(O)C[N+](=O)[O-] + methane, C -> CC(N)O + nitromethane, C[N+](=O)[O-]	exchange of groups with methane	0.191
NC(O)C[N+](=O)[O-] + chlorine, ClCl -> NC(O)(Cl)C[N+](=O)[O-] + hydrogen chloride, Cl	chlorination of a saturated carbon	-1.443
NC(O)C[N+](=O)[O-] -> NC=C[N+](=O)[O-] + water, O	loss of water	0.231
NC(O)C[N+](=O)[O-] + chlorine, ClCl -> NC(O)C(Cl)[N+](=O)[O-] + hydrogen chloride, Cl	chlorination of a saturated carbon	-1.020
NC(O)C[N+](=O)[O-] + methane, C -> CC[N+](=O)[O-] + NCO	exchange of groups with methane	0.301
NC(O)C[N+](=O)[O-] + 3 hydrogen, [H][H] -> NCC(N)O + 2 water, O	reduction of the nitro group with hydrogen	-4.560
NC(O)C[N+](=O)[O-] -> NC(=O)C[N+](=O)[O-] + hydrogen, [H][H]	loss of hydrogen from the alcohol	0.202